Enthalpies of homolysis of ClCC1CCCCC1 (calculated, isolated molecules, 298.15 K, from a machine-learned potential, ±0.5 kcal/mol):

bond	radicals formed	enthalpy of homolysis (kcal/mol)
C-Cl	[Cl] + [CH2]C1CCCCC1	85.4
C-C	[CH2]Cl + [CH]1CCCCC1	88.6
C-H	Cl[CH]C1CCCCC1 + [H]	97.7
C-H	ClC[C]1CCCCC1 + [H]	95.5
C-H	ClCC1[CH]CCCC1 + [H]	99.4
C-H	ClCC1C[CH]CCC1 + [H]	99.1
C-H	ClCC1CC[CH]CC1 + [H]	99.1